## Conformers of CP(C)[C@H]1CC[C@H]2CCC[C@@H]2NC1 (computed, isolated molecules, atoms numbered as in the SMILES, hydrogens last, from a machine-learned potential, ±0.1 kcal/mol)

conformer: shape, ΔE (kcal/mol)
1: C1-P2-C4-C5 159°, 0.00
2: C1-P2-C4-C5 159°, 0.51
3: C1-P2-C4-C5 -86°, 1.39
4: C1-P2-C4-C5 -76°, 1.69
5: C1-P2-C4-C5 163°, 2.79